# Computed deprotonation enthalpies (isolated molecules, 298.15 K, ±2 kJ/mol)

## CC(C)Nc1cnns1

| ion formed | atom | deprotonation enthalpy (kJ/mol) |
| --- | --- | --- |
| CC(C)[N-]c1cnns1 | N | 1434.9 |

## CC(C)Nc1ncon1

| ion formed | atom | deprotonation enthalpy (kJ/mol) |
| --- | --- | --- |
| CC(C)[N-]c1ncon1 | N | 1496.6 |

## CC(C)ONC1CCC1

| ion formed | atom | deprotonation enthalpy (kJ/mol) |
| --- | --- | --- |
| CC(C)O[N-]C1CCC1 | N | 1594.4 |

## CC(C)SC1CN1

| ion formed | atom | deprotonation enthalpy (kJ/mol) |
| --- | --- | --- |
| CC(C)SC1C[N-]1 | N | 1566.6 |